# Bond strengths (calculated, gas phase, 298.15 K, ±0.5 kcal/mol)

## NS(=O)(=O)CCCl

| bond | radicals formed | bond dissociation enthalpy (kcal/mol) |
| --- | --- | --- |
| N-H | [NH]S(=O)(=O)CCCl + [H] (hydrogen atom) | 106.4 |
| C-H | NS(=O)(=O)[CH]CCl + [H] (hydrogen atom) | 100.6 |
| C-H | NS(=O)(=O)C[CH]Cl + [H] (hydrogen atom) | 96.9 |
| C-C | [CH2]S(N)(=O)=O + [CH2]Cl | 90.0 |
| C-Cl | [CH2]CS(N)(=O)=O + [Cl] (chlorine atom) | 82.6 |
| N-S | [NH2] (amino radical) + O=[S](=O)CCCl | 78.2 |
| C-S | N[S](=O)=O + [CH2]CCl | 73.3 |

## CN(C)N1CCC(C#N)C1

| bond | radicals formed | bond dissociation enthalpy (kcal/mol) |
| --- | --- | --- |
| C-C | CN(C)N1C[CH]CC1 + [C]#N | 118.3 |
| C-H | CN(C)N1C[CH]C(C#N)C1 + [H] (hydrogen atom) | 98.9 |
| C-H | [CH2]N(C)N1CCC(C#N)C1 + [H] (hydrogen atom) | 93.1 |
| C-H | CN(C)N1[CH]C(C#N)CC1 + [H] (hydrogen atom) | 91.2 |
| C-H | CN(C)N1[CH]CC(C#N)C1 + [H] (hydrogen atom) | 91.0 |
| C-H | CN(C)N1CC[C](C#N)C1 + [H] (hydrogen atom) | 89.4 |
| C-N | [CH3] (methyl radical) + C[N]N1CCC(C#N)C1 | 63.8 |
| N-N | C[N]C + N#CC1CC[N]C1 | 54.6 |